Computed forces (±0.9 kJ/mol/Å), one bond to hydrogen stretched or pressed. Atoms in the order of the SMILES, hydrogens last

molecule,bond,relaxed length (Å),length (Å),"force on H, away from its neighbour (kJ/mol/Å)",energy above the relaxed shape (kJ/mol)
C#CC(=O)CN(C)C,C8–H15,1.090,1.308,-378.2,50.8
CS(=O)(=O)CC[C@H](Br)[C@H]1CO1,C5–H15,1.089,1.198,-255.4,15.4
CCC[C@H](C)P(=O)(OC)OC,C1–H14,1.089,0.958,615.5,35.3
FC(F)/C=C\C=C\Br,C2–H9,1.086,1.413,-438.5,97.2